# Enthalpies of isomers of C12H14N2O (computed, gas phase, 298.15 K, ±3 kJ/mol)

{"isomer": "CC(C)CNC(=O)c1cccc(C#N)c1", "enthalpy_above_the_lowest_of_these_kj_per_mol": 0}
{"isomer": "Nc1ccc(-c2ccc(CCO)[nH]2)cc1", "enthalpy_above_the_lowest_of_these_kj_per_mol": 32}
{"isomer": "N#CCCN(C=O)CCc1ccccc1", "enthalpy_above_the_lowest_of_these_kj_per_mol": 42}
{"isomer": "CO/C(CCc1ccccc1)=N/CC#N", "enthalpy_above_the_lowest_of_these_kj_per_mol": 117}